Computed bond lengths and angles of CS[C@H]1CS[C@H](/C=N/O)[C@H]2S[C@H](CNC3CCCCC3)N[C@H]21 (isolated molecules, atoms numbered as in the SMILES, hydrogens last):

bond: length (Å)
C1-S2: 1.801
S2-C3: 1.819
C3-C4: 1.518
C4-S5: 1.807
S5-C6: 1.822
C6-C7: 1.490
C7=N8: 1.272
N8-O9: 1.400
C6-C10: 1.531
C10-S11: 1.824
S11-C12: 1.831
C12-C13: 1.523
C13-N14: 1.456
N14-C15: 1.462
C15-C16: 1.522
C16-C17: 1.525
C17-C18: 1.525
C18-C19: 1.525
C19-C20: 1.525
C12-N21: 1.459
N21-C22: 1.458
C22-C3: 1.527
C22-C10: 1.530
C20-C15: 1.525
C1-H23: 1.088
C1-H24: 1.087
C1-H25: 1.087
C3-H26: 1.093
C4-H27: 1.089
C4-H28: 1.089
C6-H29: 1.089
C7-H30: 1.089
O9-H31: 0.959
C10-H32: 1.091
C12-H33: 1.091
C13-H34: 1.098
C13-H35: 1.090
N14-H36: 1.013
C15-H37: 1.103
C16-H38: 1.094
C16-H39: 1.094
C17-H40: 1.091
C17-H41: 1.094
C18-H42: 1.094
C18-H43: 1.091
C19-H44: 1.094
C19-H45: 1.091
C20-H46: 1.094
C20-H47: 1.091
N21-H48: 1.017
C22-H49: 1.099

angle: value (degrees)
C1-S2-C3: 99.7
S2-C3-C4: 112.5
S2-C3-C22: 107.5
C4-C3-C22: 112.9
C3-C4-S5: 110.6
C4-S5-C6: 96.8
S5-C6-C7: 107.0
S5-C6-C10: 111.1
C7-C6-C10: 111.0
C6-C7-N8: 119.3
C7-N8-O9: 110.5
C6-C10-S11: 110.4
C6-C10-C22: 114.7
S11-C10-C22: 102.2